Computed positions (Å), relaxed molecules. Atoms in the order of the SMILES, hydrogens last

**Nc1ccc(C[C@@H](CCl)CC=O)cc1**

28
Nc1ccc(C[C@@H](CCl)CC=O)cc1
N 2.578 2.397 3.142
C 1.659 1.598 2.455
C 0.533 2.165 1.855
C -0.346 1.378 1.125
C -0.135 0.008 0.966
C -1.072 -0.823 0.132
C -0.902 -0.589 -1.375
C 0.521 -0.840 -1.844
Cl 1.018 -2.553 -1.622
C -1.923 -1.401 -2.157
C -2.066 -1.018 -3.602
O -1.482 -0.103 -4.132
C 0.992 -0.548 1.566
C 1.879 0.230 2.300
H 3.116 1.903 3.834
H 2.185 3.242 3.522
H 0.347 3.227 1.963
H -1.216 1.840 0.674
H -2.106 -0.591 0.397
H -0.916 -1.881 0.348
H -1.079 0.472 -1.581
H 1.226 -0.249 -1.269
H 0.631 -0.623 -2.901
H -2.917 -1.304 -1.708
H -1.687 -2.470 -2.115
H -2.775 -1.635 -4.184
H 1.185 -1.608 1.453
H 2.749 -0.227 2.753

**CS(=O)(=O)[C@@H]1C[C@H]1c1ccc(C(F)(F)F)cc1**

28
CS(=O)(=O)[C@@H]1C[C@H]1c1ccc(C(F)(F)F)cc1
C -1.015 2.608 2.581
S -1.615 1.029 3.090
O -0.722 0.515 4.089
O -3.014 1.156 3.367
C -1.425 0.045 1.652
C -1.123 -1.408 1.856
C -0.054 -0.498 1.322
C 0.383 -0.549 -0.094
C 1.703 -0.235 -0.414
C 2.144 -0.258 -1.731
C 1.259 -0.595 -2.747
C 1.736 -0.656 -4.166
F 2.178 -1.881 -4.489
F 0.761 -0.358 -5.032
F 2.744 0.192 -4.391
C -0.060 -0.918 -2.445
C -0.492 -0.894 -1.127
H 0.036 2.526 2.319
H -1.609 2.960 1.741
H -1.145 3.268 3.435
H -2.078 0.339 0.842
H -1.008 -1.742 2.876
H -1.591 -2.100 1.172
H 0.718 -0.243 2.036
H 2.392 0.031 0.376
H 3.168 -0.006 -1.966
H -0.746 -1.179 -3.237
H -1.521 -1.146 -0.910